## Computed conformers (gas phase, atoms numbered as in the SMILES, hydrogens last, ±0.1 kcal/mol)

### CC/C=C\c1cccc(C(F)(F)F)c1

conformer,shape,ΔE (kcal/mol)
1,C1-C2-C3-C4 -110°; C3-C4-C5-C6 -141°; C8-C9-C10-F11 -86°,0.00
2,C1-C2-C3-C4 -111°; C3-C4-C5-C6 43°; C8-C9-C10-F11 153°,0.23
3,C1-C2-C3-C4 -135°; C3-C4-C5-C6 -41°; C8-C9-C10-F11 -159°,0.24
4,C1-C2-C3-C4 110°; C3-C4-C5-C6 -41°; C8-C9-C10-F11 158°,0.24

### CC/C=C\c1cccc(C(N)=O)c1

conformer,shape,ΔE (kcal/mol)
1,C1-C2-C3-C4 -109°; C3-C4-C5-C6 -141°; C8-C9-C10-N11 -18°; C9-C10-N11-H24 -172°,0.00
2,C1-C2-C3-C4 -108°; C3-C4-C5-C6 -143°; C8-C9-C10-N11 20°; C9-C10-N11-H24 22°,0.14
3,C1-C2-C3-C4 109°; C3-C4-C5-C6 140°; C8-C9-C10-N11 -165°; C9-C10-N11-H24 172°,0.23
4,C1-C2-C3-C4 -111°; C3-C4-C5-C6 41°; C8-C9-C10-N11 -21°; C9-C10-N11-H24 -22°,0.42

### CC/C=C/c1cccc(C)c1

conformer,shape,ΔE (kcal/mol)
1,C1-C2-C3-C4 -118°; C3-C4-C5-C6 175°,0.00
2,C1-C2-C3-C4 -118°; C3-C4-C5-C6 -7°,0.01
3,C1-C2-C3-C4 120°; C3-C4-C5-C6 -12°,0.02

### CC/C=C/c1cccc(C2CC2)c1

conformer,shape,ΔE (kcal/mol)
1,C1-C2-C3-C4 -118°; C3-C4-C5-C6 168°; C8-C9-C10-C11 -147°,0.00
2,C1-C2-C3-C4 0°; C3-C4-C5-C6 166°; C8-C9-C10-C11 -37°,0.19
3,C1-C2-C3-C4 -1°; C3-C4-C5-C6 -164°; C8-C9-C10-C11 148°,0.21
4,C1-C2-C3-C4 -119°; C3-C4-C5-C6 171°; C8-C9-C10-C11 123°,0.92
5,C1-C2-C3-C4 -117°; C3-C4-C5-C6 15°; C8-C9-C10-C11 54°,0.95

### CC/C=C\c1cccc(C2CC2)c1

conformer,shape,ΔE (kcal/mol)
1,C1-C2-C3-C4 -111°; C3-C4-C5-C6 42°; C8-C9-C10-C11 -37°,0.00
2,C1-C2-C3-C4 -110°; C3-C4-C5-C6 -141°; C8-C9-C10-C11 66°,0.68
3,C1-C2-C3-C4 -110°; C3-C4-C5-C6 -141°; C8-C9-C10-C11 -49°,0.82
4,C1-C2-C3-C4 138°; C3-C4-C5-C6 -144°; C8-C9-C10-C11 -44°,0.92
5,C1-C2-C3-C4 -110°; C3-C4-C5-C6 41°; C8-C9-C10-C11 -68°,0.95

### CC/C=C\c1cccc(C=O)c1

conformer,shape,ΔE (kcal/mol)
1,C1-C2-C3-C4 -109°; C3-C4-C5-C6 -143°; C8-C9-C10-O11 179°,0.00
2,C1-C2-C3-C4 138°; C3-C4-C5-C6 -144°; C8-C9-C10-O11 179°,0.11
3,C1-C2-C3-C4 -110°; C3-C4-C5-C6 -141°; C8-C9-C10-O11 0°,0.20
4,C1-C2-C3-C4 -111°; C3-C4-C5-C6 43°; C8-C9-C10-O11 0°,0.29
5,C1-C2-C3-C4 -111°; C3-C4-C5-C6 42°; C8-C9-C10-O11 180°,0.33